Conformers of CC(=O)N[C@H]1CCN[C@@H]2CCN[C@H]21 (calculated, gas phase, atoms numbered as in the SMILES, hydrogens last, machine-learned potential, ±0.004 eV)

conformer	shape	relative energy (eV)
1	C1-C2-N4-C5 169°; C2-N4-C5-C6 74°; N4 on C5 axial; C10 on C9 equatorial; N12 on C13 equatorial	0.000
2	C1-C2-N4-C5 168°; C2-N4-C5-C6 155°; N4 on C5 axial; C10 on C9 equatorial; N12 on C13 equatorial	0.082
3	C1-C2-N4-C5 171°; C2-N4-C5-C6 69°; hydrogen bond N4-H···N12 2.15 Å	0.189
4	C1-C2-N4-C5 -17°; C2-N4-C5-C6 78°; N4 on C5 axial; C10 on C9 equatorial; N12 on C13 equatorial	0.190
5	C1-C2-N4-C5 173°; C2-N4-C5-C6 70°; hydrogen bond N4-H···N12 2.16 Å	0.234